Computed effects of one substituent (gas phase, 298.15 K, ±0.6 kcal/mol)

Addition of methanol to the carbonyl group with CO:

substituent	molecule	product	reaction enthalpy (kcal/mol)
methyl	CC(C=O)Cc1ccc(C#N)cc1	COC(O)C(C)Cc1ccc(C#N)cc1	-12.4
isopropenyl	C=C(C)C(C=O)Cc1ccc(C#N)cc1	C=C(C)C(Cc1ccc(C#N)cc1)C(O)OC	-12.8
chloro	N#Cc1ccc(CC(Cl)C=O)cc1	COC(O)C(Cl)Cc1ccc(C#N)cc1	-15.4
cyclopropyl	N#Cc1ccc(CC(C=O)C2CC2)cc1	COC(O)C(Cc1ccc(C#N)cc1)C1CC1	-13.1
2-thienyl	N#Cc1ccc(CC(C=O)c2cccs2)cc1	COC(O)C(Cc1ccc(C#N)cc1)c1cccs1	-13.4
H	N#Cc1ccc(CCC=O)cc1	COC(O)CCc1ccc(C#N)cc1	-11.8
carboxy	N#Cc1ccc(CC(C=O)C(=O)O)cc1	COC(O)C(Cc1ccc(C#N)cc1)C(=O)O	-15.0

Bond dissociation enthalpy:

substituent	molecule	product	bond dissociation enthalpy (kcal/mol)
4-methoxyphenyl	COC(=O)CCC(=O)c1ccc(OC)cc1	CO[C]=O + [CH2]CC(=O)c1ccc(OC)cc1	95.1
H	COC(=O)CCC=O	CO[C]=O + [CH2]CC=O	94.6
4-nitrophenyl	COC(=O)CCC(=O)c1ccc([N+](=O)[O-])cc1	CO[C]=O + [CH2]CC(=O)c1ccc([N+](=O)[O-])cc1	95.2
methylsulfonyl	COC(=O)CCC(=O)S(C)(=O)=O	CO[C]=O + [CH2]CC(=O)S(C)(=O)=O	94.4
methyl	COC(=O)CCC(C)=O	CO[C]=O + [CH2]CC(C)=O	95.3
hydroxymethyl	COC(=O)CCC(=O)CO	CO[C]=O + [CH2]CC(=O)CO	95.5

Hydrogenation of the C=N bond with [H][H]:

substituent	molecule	product	reaction enthalpy (kcal/mol)
silyl	[SiH3]C1=NOCC1	[SiH3]C1CCON1	-9.2
methoxy	COC1=NOCC1	COC1CCON1	-10.2
ethynyl	C#CC1=NOCC1	C#CC1CCON1	-10.7
vinyl	C=CC1=NOCC1	C=CC1CCON1	-6.6
amino	NC1=NOCC1	NC1CCON1	-9.4
isopropenyl	C=C(C)C1=NOCC1	C=C(C)C1CCON1	-5.9
trifluoromethyl	FC(F)(F)C1=NOCC1	FC(F)(F)C1CCON1	-17.1
2-hydroxyethyl	OCCC1=NOCC1	OCCC1CCON1	-10.6
cyclopropyl	C1CC(C2CC2)=NO1	C1CC(C2CC2)NO1	-10.4
fluoro	FC1=NOCC1	FC1CCON1	-19.4
trimethylsilyl	C[Si](C)(C)C1=NOCC1	C[Si](C)(C)C1CCON1	-8.2
tert-butyl	CC(C)(C)C1=NOCC1	CC(C)(C)C1CCON1	-9.5
4-cyanophenyl	N#Cc1ccc(C2=NOCC2)cc1	N#Cc1ccc(C2CCON2)cc1	-9.1
dihydroxyboryl	OB(O)C1=NOCC1	OB(O)C1CCON1	-6.3
cyanomethyl	N#CCC1=NOCC1	N#CCC1CCON1	-14.0
isopropyl	CC(C)C1=NOCC1	CC(C)C1CCON1	-10.8
mercapto	SC1=NOCC1	SC1CCON1	-12.2
methoxycarbonyl	COC(=O)C1=NOCC1	COC(=O)C1CCON1	-13.8
cyclobutyl	C1CC(C2=NOCC2)C1	C1CC(C2CCON2)C1	-10.9
ethyl	CCC1=NOCC1	CCC1CCON1	-10.4
dimethylphosphino	CP(C)C1=NOCC1	CP(C)C1CCON1	-10.5
cyano	N#CC1=NOCC1	N#CC1CCON1	-13.0
4-chlorophenyl	Clc1ccc(C2=NOCC2)cc1	Clc1ccc(C2CCON2)cc1	-7.6
acetyl	CC(=O)C1=NOCC1	CC(=O)C1CCON1	-9.9
fluoromethyl	FCC1=NOCC1	FCC1CCON1	-13.4
2-furyl	c1coc(C2=NOCC2)c1	c1coc(C2CCON2)c1	-9.6
dimethylamino	CN(C)C1=NOCC1	CN(C)C1CCON1	-6.4
aminomethyl	NCC1=NOCC1	NCC1CCON1	-12.0
chloromethyl	ClCC1=NOCC1	ClCC1CCON1	-13.2
2-thienyl	c1csc(C2=NOCC2)c1	c1csc(C2CCON2)c1	-7.8
methyl	CC1=NOCC1	CC1CCON1	-10.3
4-methylphenyl	Cc1ccc(C2=NOCC2)cc1	Cc1ccc(C2CCON2)cc1	-7.5
allyl	C=CCC1=NOCC1	C=CCC1CCON1	-10.5
formyl	O=CC1=NOCC1	O=CC1CCON1	-10.5
methylsulfinyl	CS(=O)C1=NOCC1	CS(=O)C1CCON1	-17.2
4-pyridyl	c1cc(C2=NOCC2)ccn1	c1cc(C2CCON2)ccn1	-8.1
carboxymethyl	O=C(O)CC1=NOCC1	O=C(O)CC1CCON1	-11.4
methoxymethyl	COCC1=NOCC1	COCC1CCON1	-12.6
chloro	ClC1=NOCC1	ClC1CCON1	-16.3
acetoxy	CC(=O)OC1=NOCC1	CC(=O)OC1CCON1	-18.4